**Enthalpies of isomers (calculated, gas phase, 298.15 K)**

**C9H13NO2S (±0.2 kcal/mol)**

isomer: relative enthalpy (kcal/mol)
- Nc1ccc([C@H](O)[C@H](O)CS)cc1: 0.0
- Nc1ccc([C@H](O)[C@@H](O)CS)cc1: 0.0

**C9H15N3O2S (±0.7 kcal/mol)**

- N[C@H]1C[C@H]2CCS[C@H]2[C@H]1/C=N\O/C=N\O: 116.2
- O/N=C\N1CO[C@H]2NCC[C@]23CCS[C@H]13: 84.6
- CN(C)[C@H]1C[C@H](OCc2nnco2)CS1: 80.1
- C=C(NC[C@H]1S[C@H]1O)[C@@H]1N[C@@H]1NC(C)=O: 75.0
- c1n[nH]c(COCS[C@H]2CCCOC2)n1: 64.3
- OCC[C@H]1C[C@@H](Sc2cn[nH]c2)[C@H](O)N1: 58.5
- CN(C)c1cccc(S(=O)(=O)NCN)c1: 54.9
- O=S(=O)(NC1CCCCC1)c1ccn[nH]1: 53.3
- CN(C)CNS(=O)(=O)c1cccc(N)c1: 52.9
- O=S(=O)(Nc1ccc[nH]1)[C@H]1CCCCN1: 50.5
- NCCNS(=O)(=O)c1cccc(CN)c1: 48.6
- CC(=O)N[C@H]1C[C@H]2CCS[C@H]2N1C(N)=O: 0.0

**C5H7NO3 (±0.19 kcal/mol)**

- C/C=C\C(=O)C[N+](=O)[O-]: 2.1
- C/C=C/C(=O)C[N+](=O)[O-]: 0.0

**C12H19NO (±0.6 kcal/mol)**

- CC(C)COc1cccc(N(C)C)c1: 18.7
- COC[C@H](CN)CCc1ccccc1: 17.8
- CN(C)C[C@H](O)CCc1ccccc1: 13.8
- CC(C)C[C@H](CO)c1ccc(N)cc1: 0.0

**C5H10N2OSi (±0.19 kcal/mol)**

- CC(=O)N/C=C\C=N/[SiH3]: 9.5
- CC(=O)N/C=C/C=N\[SiH3]: 7.6
- CC(=O)N/C=C/C=N/[SiH3]: 6.0
- CC(=O)N/C=C\C=N\[SiH3]: 0.0

**C12H19N7S (±0.3 kcal/mol)**

- CCCN(c1cnn[nH]1)[C@]1(C)S[C@H](C)Cc2nn[nH]c21: 1.0
- CCCN(c1cnn[nH]1)[C@]1(C)S[C@@H](C)Cc2nn[nH]c21: 0.0